Calculated electron affinities of radicals (gas phase, 298.15 K, ±2 kJ/mol)

| radical | anion | electron affinity (kJ/mol) |
| --- | --- | --- |
| CC(=O)OCNC(=O)[C](S)CN(C)C | CC(=O)OCNC(=O)[C-](S)CN(C)C | 176.7 |
| CC(=O)OCNC(=O)[C](S)CC(C)(C)C | CC(=O)OCNC(=O)[C-](S)CC(C)(C)C | 186.2 |
| [CH2]C(=O)OCNC(=O)C(S)CN(C)C | [CH2-]C(=O)OCNC(=O)C(S)CN(C)C | 222.4 |
| [CH2]C(=O)OCNC(=O)C(S)CC(C)(C)C | [CH2-]C(=O)OCNC(=O)C(S)CC(C)(C)C | 245.4 |
| CC(=O)OCNC(=O)C([S])CN(C)C | CC(=O)OCNC(=O)C([S-])CN(C)C | 264.6 |
| CC(=O)OCNC(=O)C([S])CC(C)(C)C | CC(=O)OCNC(=O)C([S-])CC(C)(C)C | 266.1 |
| CC(=O)OC[N]C(=O)C(S)CC(C)(C)C | CC(=O)OC[N-]C(=O)C(S)CC(C)(C)C | 332.3 |
| CC(=O)OC[N]C(=O)C(S)CN(C)C | CC(=O)OC[N-]C(=O)C(S)CN(C)C | 335.0 |